Conformers (calculated, gas phase, atoms numbered as in the SMILES, hydrogens last, ±0.1 kcal/mol)

**CCc1ccncc1C(C)=O**

conformer,shape,ΔE (kcal/mol)
1,C1-C2-C3-C4 92°; C7-C8-C9-C10 15°,0.00
2,C1-C2-C3-C4 6°; C7-C8-C9-C10 -13°,0.85
3,C1-C2-C3-C4 -107°; C7-C8-C9-C10 -140°,2.65
4,C1-C2-C3-C4 79°; C7-C8-C9-C10 -134°,3.38

**NCCC(=C=O)CF**

conformer,shape,ΔE (kcal/mol)
1,H9-N1-C2-C3 166°; N1-C2-C3-C4 68°; C2-C3-C4-C5 109°; C3-C4-C7-F8 86°,0.00
2,H9-N1-C2-C3 73°; N1-C2-C3-C4 -55°; C2-C3-C4-C5 -86°; C3-C4-C7-F8 74°,1.17
3,H9-N1-C2-C3 64°; N1-C2-C3-C4 -67°; C2-C3-C4-C5 -27°; C3-C4-C7-F8 69°,1.23
4,H9-N1-C2-C3 69°; N1-C2-C3-C4 -180°; C2-C3-C4-C5 7°; C3-C4-C7-F8 -70°,1.23
5,H9-N1-C2-C3 -59°; N1-C2-C3-C4 180°; C2-C3-C4-C5 1°; C3-C4-C7-F8 70°,1.36

**CC(=O)O[C@H]1C[C@@H]1/C=C\OC(F)(F)F**

conformer,shape,ΔE (kcal/mol)
1,C1-C2-O4-C5 178°; C2-O4-C5-C6 -161°; C6-C7-C8-C9 145°; C8-C9-O10-C11 179°; C9-O10-C11-F12 -59°,0.00
2,C1-C2-O4-C5 180°; C2-O4-C5-C6 -153°; C6-C7-C8-C9 42°; C8-C9-O10-C11 -179°; C9-O10-C11-F12 180°,0.83
3,C1-C2-O4-C5 180°; C2-O4-C5-C6 -160°; C6-C7-C8-C9 -35°; C8-C9-O10-C11 177°; C9-O10-C11-F12 -180°,1.27
4,C1-C2-O4-C5 -179°; C2-O4-C5-C6 93°; C6-C7-C8-C9 -36°; C8-C9-O10-C11 179°; C9-O10-C11-F12 -59°,1.80

**CSc1cc(CCC(C)C)cc([C@H](C)C#N)c1**

conformer,shape,ΔE (kcal/mol)
1,C1-S2-C3-C4 3°; C4-C5-C6-C7 -111°; C5-C6-C7-C8 58°; C6-C7-C8-C9 61°; C11-C12-C13-C14 92°,0.00
2,C1-S2-C3-C4 -176°; C4-C5-C6-C7 -97°; C5-C6-C7-C8 -178°; C6-C7-C8-C9 174°; C11-C12-C13-C14 -84°,0.18
3,C1-S2-C3-C4 4°; C4-C5-C6-C7 -67°; C5-C6-C7-C8 -59°; C6-C7-C8-C9 -62°; C11-C12-C13-C14 -79°,0.36
4,C1-S2-C3-C4 2°; C4-C5-C6-C7 -89°; C5-C6-C7-C8 179°; C6-C7-C8-C9 -63°; C11-C12-C13-C14 -81°,1.51
5,C1-S2-C3-C4 -58°; C4-C5-C6-C7 83°; C5-C6-C7-C8 -176°; C6-C7-C8-C9 173°; C11-C12-C13-C14 97°,1.57

**C#CCCC#CCOC**

conformer,shape,ΔE (kcal/mol)
1,C2-C3-C4-C5 -180°; C6-C7-O8-C9 -66°,0.00
2,C2-C3-C4-C5 178°; C6-C7-O8-C9 66°,0.09
3,C2-C3-C4-C5 179°; C6-C7-O8-C9 -66°,0.14
4,C2-C3-C4-C5 62°; C6-C7-O8-C9 64°,0.29
5,C2-C3-C4-C5 -63°; C6-C7-O8-C9 -66°,0.62

**C[P@](C/N=C/[C@@H]1CCCCOC1)c1cc(F)ncc1[Si](C)(C)C**

conformer,shape,ΔE (kcal/mol)
1,C1-P2-C3-N4 -60°; P2-C3-N4-C5 -117°; N4-C5-C6-C7 -5°; C1-P2-C13-C14 14°; C18-C19-Si20-C21 -112°,0.00
2,C1-P2-C3-N4 -51°; P2-C3-N4-C5 -117°; N4-C5-C6-C7 -101°; C1-P2-C13-C14 17°; C18-C19-Si20-C21 -110°,0.34
3,C1-P2-C3-N4 -59°; P2-C3-N4-C5 110°; N4-C5-C6-C7 121°; C1-P2-C13-C14 16°; C18-C19-Si20-C21 -111°,1.05
4,C1-P2-C3-N4 -37°; P2-C3-N4-C5 108°; N4-C5-C6-C7 119°; C1-P2-C13-C14 76°; C18-C19-Si20-C21 113°,2.56
5,C1-P2-C3-N4 -47°; P2-C3-N4-C5 -104°; N4-C5-C6-C7 -99°; C1-P2-C13-C14 -6°; C18-C19-Si20-C21 -161°,4.61